Reaction enthalpies from bond strengths (calculated, isolated molecules, 298.15 K, bond dissociation enthalpies in kcal/mol, machine-learned potential, ±0.5 kcal/mol)

CC(Cl)OS(C)(=O)=O + Br -> CC(Cl)(Br)OS(C)(=O)=O + [H][H]
Broken: C-H in CC(Cl)OS(C)(=O)=O 99.1, Br-H in Br 87.2
Formed: C-Br in CC(Cl)(Br)OS(C)(=O)=O 60.3, H-H in [H][H] 104.1
ΔH = 186.3 - 164.4 = 21.9 kcal/mol

CC(N)OS(C)(=O)=O + N -> CC(N)N + CS(=O)(=O)O
Broken: C-O in CC(N)OS(C)(=O)=O 90.0, N-H in N 107.2
Formed: C-N in CC(N)N 82.7, O-H in CS(=O)(=O)O 108.0
ΔH = 197.2 - 190.7 = 6.5 kcal/mol